Computed bonds broken and formed (gas phase, 298.15 K, bond dissociation enthalpies in kJ/mol, ±2 kJ/mol)

CSC1COC(C(F)(F)F)C1 + ClCl → Cl + CSC1(Cl)COC(C(F)(F)F)C1
Broken: H-C in CSC1COC(C(F)(F)F)C1 386.5, Cl-Cl in ClCl 242.0
Formed: H-Cl in Cl 431.1, C-Cl in CSC1(Cl)COC(C(F)(F)F)C1 322.7
ΔH = 628.5 - 753.8 = -125.3 kJ/mol

COC(=O)C1CCCC1Cc1ccccc1 + O → OC1CCCC1Cc1ccccc1 + COC=O
Broken: C-C in COC(=O)C1CCCC1Cc1ccccc1 386.8, O-H in O 496.4
Formed: C-O in OC1CCCC1Cc1ccccc1 395.0, C-H in COC=O 415.9
ΔH = 883.2 - 810.9 = 72.3 kJ/mol

C=C(C=CCN)C(F)F + [H][H] → C=C(C=CC)C(F)F + N
Broken: C-N in C=C(C=CCN)C(F)F 277.6, H-H in [H][H] 435.4
Formed: C-H in C=C(C=CC)C(F)F 346.9, N-H in N 448.6
ΔH = 713.0 - 795.5 = -82.5 kJ/mol